**Effects of one substituent, computed (gas phase, 298.15 K, ±0.02 eV)**

**Bond dissociation enthalpy**

substituent,molecule,product,bond dissociation enthalpy (eV)
methoxy,COCCCCCCO,COCCC[CH]CCO + [H],4.191
bromo,OCCCCCCBr,OCC[CH]CCCBr + [H],4.226
hydroxymethyl,OCCCCCCCO,OCC[CH]CCCCO + [H],4.239
methylthio,CSCCCCCCO,CSCCC[CH]CCO + [H],4.239
aminomethyl,NCCCCCCCO,NCCCC[CH]CCO + [H],4.258
chloro,OCCCCCCCl,OCC[CH]CCCCl + [H],4.281
trifluoromethyl,OCCCCCCC(F)(F)F,OCC[CH]CCCC(F)(F)F + [H],4.302
cyclopropyl,OCCCCCCC1CC1,OCC[CH]CCCC1CC1 + [H],4.311

**Deprotonation enthalpy**

substituent,molecule,product,deprotonation enthalpy (eV)
acetamido,CC(=O)NCNCN(C)C,CC(=O)NC[N-]CN(C)C,16.205
hydroxy,CN(C)CNCO,CN(C)C[N-]CO,16.414
hydroxymethyl,CN(C)CNCCO,CN(C)C[N-]CCO,16.418
acetyl,CC(=O)CNCN(C)C,CC(=O)C[N-]CN(C)C,16.427
methoxycarbonyl,COC(=O)CNCN(C)C,COC(=O)C[N-]CN(C)C,16.500
ethynyl,C#CCNCN(C)C,C#CC[N-]CN(C)C,16.553
tert-butyl,CN(C)CNCC(C)(C)C,CN(C)C[N-]CC(C)(C)C,16.557
ethyl,CCCNCN(C)C,CCC[N-]CN(C)C,16.658

**Proton affinity**

substituent,molecule,product,proton affinity (eV)
nitro,CS(=O)(=O)c1ccc2nc([N+](=O)[O-])[nH]c2c1,CS(=O)(=O)c1ccc2[nH+]c([N+](=O)[O-])[nH]c2c1,8.919
cyano,CS(=O)(=O)c1ccc2nc(C#N)[nH]c2c1,CS(=O)(=O)c1ccc2[nH+]c(C#N)[nH]c2c1,8.994
fluoro,CS(=O)(=O)c1ccc2nc(F)[nH]c2c1,CS(=O)(=O)c1ccc2[nH+]c(F)[nH]c2c1,9.120
carbamoyl,CS(=O)(=O)c1ccc2nc(C(N)=O)[nH]c2c1,CS(=O)(=O)c1ccc2[nH+]c(C(N)=O)[nH]c2c1,9.186
hydroxy,CS(=O)(=O)c1ccc2nc(O)[nH]c2c1,CS(=O)(=O)c1ccc2[nH+]c(O)[nH]c2c1,9.312
bromo,CS(=O)(=O)c1ccc2nc(Br)[nH]c2c1,CS(=O)(=O)c1ccc2[nH+]c(Br)[nH]c2c1,9.378
isopropyl,CC(C)c1nc2ccc(S(C)(=O)=O)cc2[nH]1,CC(C)c1[nH]c2cc(S(C)(=O)=O)ccc2[nH+]1,9.832
tert-butyl,CC(C)(C)c1nc2ccc(S(C)(=O)=O)cc2[nH]1,CC(C)(C)c1[nH]c2cc(S(C)(=O)=O)ccc2[nH+]1,9.871